## Enthalpies of isomers, calculated (isolated molecules, 298.15 K)

### C4H5F4NO (±1.9 kJ/mol)

isomer,ΔH relative to the lowest isomer listed (kJ/mol)
O=C(CC(F)(F)F)NCF,0
FCC/N=C/OC(F)(F)F,108
FC[C@@H]1N[C@H]1OC(F)(F)F,170
N=C(CF)COC(F)(F)F,105
O/N=C(/CF)CC(F)(F)F,197
O=C(CF)NCC(F)(F)F,11

### C2H4BrNS (±0.6 kJ/mol)

isomer,ΔH relative to the lowest isomer listed (kJ/mol)
S[C@@H]1C[N@@]1Br,0
S[C@@H]1C[N@]1Br,3

### C15H11NO (±1.1 kJ/mol)

isomer,ΔH relative to the lowest isomer listed (kJ/mol)
N#Cc1ccc([C@@H]2O[C@@H]2c2ccccc2)cc1,6
N#Cc1ccc([C@@H]2O[C@H]2c2ccccc2)cc1,0